## Bonds broken and formed (computed, gas phase, 298.15 K, bond dissociation enthalpies in kcal/mol, machine-learned potential, ±0.5 kcal/mol)

CC(=O)C1COO1 + OO → CO + O=C(O)C1COO1
Broken: C-C in CC(=O)C1COO1 87.3, O-O in OO 50.1
Formed: C-O in CO 91.8, C-O in O=C(O)C1COO1 109.9
ΔH = 137.4 - 201.7 = -64.3 kcal/mol